Computed bond dissociation enthalpy by substituent (gas phase, 298.15 K, ±2 kJ/mol)

substituent	molecule	product	bond dissociation enthalpy (kJ/mol)
4-nitrophenyl	[N-]=[N+]=CC(=O)Cc1ccc([N+](=O)[O-])cc1	[N-]=[N+]=C[C]=O + [CH2]c1ccc([N+](=O)[O-])cc1	294
chloro	[N-]=[N+]=CC(=O)CCl	[N-]=[N+]=C[C]=O + [CH2]Cl	336
tert-butyl	CC(C)(C)CC(=O)C=[N+]=[N-]	[CH2]C(C)(C)C + [N-]=[N+]=C[C]=O	350
propargyl	C#CCCC(=O)C=[N+]=[N-]	C#CC[CH2] + [N-]=[N+]=C[C]=O	351
2-hydroxyethyl	[N-]=[N+]=CC(=O)CCCO	[N-]=[N+]=C[C]=O + [CH2]CCO	356

substituent	molecule	product	bond dissociation enthalpy (kJ/mol)
methylsulfonyl	CCCC(C)S(C)(=O)=O	CC[CH]C(C)S(C)(=O)=O + [H]	410
benzyl	CCCC(C)Cc1ccccc1	CC[CH]C(C)Cc1ccccc1 + [H]	415
amino	CCCC(C)N	CC[CH]C(C)N + [H]	416
nitro	CCCC(C)[N+](=O)[O-]	CC[CH]C(C)[N+](=O)[O-] + [H]	418
cyano	CCCC(C)C#N	CC[CH]C(C)C#N + [H]	420

substituent	molecule	product	bond dissociation enthalpy (kJ/mol)
dimethylamino	COC(=O)CCC(C)N(C)C	[CH2]CC(=O)OC + C[CH]N(C)C	344
amino	COC(=O)CCC(C)N	[CH2]CC(=O)OC + C[CH]N	350
tert-butyl	COC(=O)CCC(C)C(C)(C)C	[CH2]CC(=O)OC + C[CH]C(C)(C)C	357
methoxy	COC(=O)CCC(C)OC	[CH2]CC(=O)OC + C[CH]OC	360
nitro	COC(=O)CCC(C)[N+](=O)[O-]	[CH2]CC(=O)OC + C[CH][N+](=O)[O-]	368